A relaxed molecule, calculated positions (Å). Atoms in the order of the SMILES, hydrogens last

C[C@@H](CC#N)C(=O)OO:

| atom | x (Å) | y (Å) | z (Å) |
| --- | --- | --- | --- |
| C1 | -1.106 | 0.279 | 1.057 |
| C2 | -0.333 | -0.123 | -0.200 |
| C3 | 0.084 | 1.093 | -1.033 |
| C4 | -1.083 | 1.851 | -1.480 |
| N5 | -2.023 | 2.433 | -1.820 |
| C6 | 0.912 | -0.861 | 0.210 |
| O7 | 1.975 | -0.367 | 0.503 |
| O8 | 0.694 | -2.184 | 0.254 |
| O9 | 1.862 | -2.875 | 0.726 |
| H10 | -0.499 | 0.938 | 1.677 |
| H11 | -1.375 | -0.600 | 1.639 |
| H12 | -2.017 | 0.803 | 0.779 |
| H13 | -0.944 | -0.794 | -0.804 |
| H14 | 0.724 | 1.742 | -0.437 |
| H15 | 0.654 | 0.786 | -1.909 |
| H16 | 2.477 | -2.120 | 0.842 |

Bonds of each atom but hydrogen, with their lengths:
C1: C2 1.529, H10 1.090, H11 1.088, H12 1.087
C2: C1 1.529, C3 1.532, C6 1.504, H13 1.090
C3: C2 1.532, C4 1.462, H14 1.089, H15 1.089
C4: C3 1.462, N5 1.157
N5: C4 1.157
C6: C2 1.504, O7 1.208, O8 1.342
O7: C6 1.208
O8: C6 1.342, O9 1.437
O9: O8 1.437, H16 0.981

Double bond: C6=O7
Triple bond: C4#N5

Angles: C1–C2–C3 112°, C1–C2–C6 109°, C3–C2–C6 108°, C2–C3–C4 111°, C3–C4–N5 179°, C2–C6–O7 126°, C2–C6–O8 111°, O7–C6–O8 123°, C6–O8–O9 111°